A relaxed molecule, computed positions (Å). Atoms in no particular order

16
C6H8ClN
H -0.58 2.65 -1.23
H -0.30 -2.82 1.31
H -0.99 -0.60 2.14
N -0.31 1.61 -3.01
H 1.28 -1.41 2.69
H 0.39 -2.08 -0.20
C -0.42 0.54 0.40
C 1.09 -1.12 1.67
H -0.18 -0.43 -1.47
C -0.32 0.50 -0.94
C -0.42 1.70 -1.73
H 1.92 -0.65 1.16
C 0.16 -1.95 0.84
C -0.29 -0.60 1.32
Cl -0.46 3.14 -3.81
H -0.58 1.51 0.87

Bonds of each atom but hydrogen, with their lengths:
N4: C11 1.29, Cl15 1.73
C7: C10 1.34, C14 1.47, H16 1.09
C8: H5 1.08, H12 1.08, C13 1.50, C14 1.52
C10: C7 1.34, H9 1.08, C11 1.44
C11: H1 1.09, N4 1.29, C10 1.44
C13: H2 1.09, H6 1.07, C8 1.50, C14 1.50
C14: H3 1.08, C7 1.47, C8 1.52, C13 1.50
Cl15: N4 1.73

Double bonds: N4=C11, C7=C10

SMILES: Cl/N=C/C=C/C1CC1

Atoms in the order of the SMILES: Cl15, N4, C11, C10, C7, C14, C13, C8